## Conformers, computed (gas phase, atoms numbered as in the SMILES, hydrogens last, ±0.004 eV)

### CP(C)[C@@H]1[C@@H](/N=C/c2nonc2Cl)C[C@@H](O)C[C@H]1P(C)C

conformer: shape | energy above the lowest (eV)
- 1: C1-P2-C4-C5 -172°; C4-C5-N6-C7 -113°; N6-C7-C8-N9 176°; C14-C15-O16-H34 50°; C17-C18-P19-C20 -68° | 0.000
- 2: C1-P2-C4-C5 -149°; C4-C5-N6-C7 -121°; N6-C7-C8-N9 177°; C14-C15-O16-H34 -56°; C17-C18-P19-C20 -42°; P2 on C4 equatorial; N6 on C5 equatorial; O16 on C15 equatorial; P19 on C18 equatorial | 0.025
- 3: C1-P2-C4-C5 -49°; C4-C5-N6-C7 -136°; N6-C7-C8-N9 -177°; C14-C15-O16-H34 -59°; C17-C18-P19-C20 67°; P2 on C4 equatorial; N6 on C5 equatorial; O16 on C15 equatorial; P19 on C18 equatorial | 0.029
- 4: C1-P2-C4-C5 -66°; C4-C5-N6-C7 -110°; N6-C7-C8-N9 -166°; C14-C15-O16-H34 -173°; C17-C18-P19-C20 -49° | 0.055
- 5: C1-P2-C4-C5 -136°; C4-C5-N6-C7 -147°; N6-C7-C8-N9 176°; C14-C15-O16-H34 -59°; C17-C18-P19-C20 -143°; P2 on C4 equatorial; N6 on C5 equatorial; O16 on C15 equatorial; P19 on C18 equatorial | 0.124

### CP(C)[C@@H]1[C@@H](/N=C\c2nonc2Cl)C[C@@H](O)C[C@@H]1P(C)C

- 1: C1-P2-C4-C5 -39°; C4-C5-N6-C7 -91°; N6-C7-C8-N9 20°; C14-C15-O16-H34 40°; C17-C18-P19-C20 166°; P2 on C4 axial; N6 on C5 axial; O16 on C15 axial; P19 on C18 equatorial; hydrogen bond O16-H···N6 1.99 Å | 0.000
- 2: C1-P2-C4-C5 -143°; C4-C5-N6-C7 -141°; N6-C7-C8-N9 -19°; C14-C15-O16-H34 51°; C17-C18-P19-C20 167°; P2 on C4 axial; N6 on C5 axial; O16 on C15 axial; P19 on C18 equatorial; hydrogen bond O16-H···N6 2.06 Å | 0.045
- 3: C1-P2-C4-C5 -80°; C4-C5-N6-C7 -146°; N6-C7-C8-N9 -27°; C14-C15-O16-H34 -60°; C17-C18-P19-C20 145°; P2 on C4 equatorial; N6 on C5 equatorial; O16 on C15 equatorial; P19 on C18 axial | 0.142
- 4: C1-P2-C4-C5 -71°; C4-C5-N6-C7 -102°; N6-C7-C8-N9 76°; C14-C15-O16-H34 38°; C17-C18-P19-C20 74°; P2 on C4 axial; N6 on C5 axial; O16 on C15 axial; P19 on C18 equatorial; hydrogen bond O16-H···N6 2.03 Å | 0.180
- 5: C1-P2-C4-C5 -47°; C4-C5-N6-C7 -157°; N6-C7-C8-N9 -1°; C14-C15-O16-H34 179°; C17-C18-P19-C20 170°; P2 on C4 axial; N6 on C5 axial; O16 on C15 axial; P19 on C18 equatorial | 0.182

### CP(C)[C@@H]1[C@@H](/N=C\c2nonc2Cl)C[C@@H](O)C[C@H]1P(C)C

- 1: C1-P2-C4-C5 83°; C4-C5-N6-C7 -147°; N6-C7-C8-N9 -17°; C14-C15-O16-H34 51°; C17-C18-P19-C20 -168° | 0.000
- 2: C1-P2-C4-C5 104°; C4-C5-N6-C7 -143°; N6-C7-C8-N9 -20°; C14-C15-O16-H34 59°; C17-C18-P19-C20 -43°; P2 on C4 equatorial; N6 on C5 equatorial; O16 on C15 equatorial; P19 on C18 equatorial | 0.031
- 3: C1-P2-C4-C5 -158°; C4-C5-N6-C7 -148°; N6-C7-C8-N9 -22°; C14-C15-O16-H34 -166°; C17-C18-P19-C20 -158° | 0.065
- 4: C1-P2-C4-C5 102°; C4-C5-N6-C7 -149°; N6-C7-C8-N9 -103°; C14-C15-O16-H34 -58°; C17-C18-P19-C20 -41°; P2 on C4 equatorial; N6 on C5 equatorial; O16 on C15 equatorial; P19 on C18 equatorial | 0.081
- 5: C1-P2-C4-C5 105°; C4-C5-N6-C7 -117°; N6-C7-C8-N9 132°; C14-C15-O16-H34 -57°; C17-C18-P19-C20 -41°; P2 on C4 equatorial; N6 on C5 equatorial; O16 on C15 equatorial; P19 on C18 equatorial | 0.087

### CP(C)[C@@H]1C[C@@H](O)CCN1

- 1: C1-P2-C4-C5 73°; C5-C6-O7-H21 179°; P2 on C4 equatorial; O7 on C6 axial | 0.000
- 2: C1-P2-C4-C5 -75°; C5-C6-O7-H21 179°; P2 on C4 equatorial; O7 on C6 axial | 0.014
- 3: C1-P2-C4-C5 81°; C5-C6-O7-H21 -57°; P2 on C4 equatorial; O7 on C6 axial | 0.018
- 4: C1-P2-C4-C5 -173°; C5-C6-O7-H21 60°; P2 on C4 equatorial; O7 on C6 axial | 0.040
- 5: C1-P2-C4-C5 -165°; C5-C6-O7-H21 63°; P2 on C4 axial; O7 on C6 equatorial | 0.051

### CP(C)[C@@H]1C[C@H](O)CCN1

- 1: C1-P2-C4-C5 -163°; C5-C6-O7-H21 57°; P2 on C4 equatorial; O7 on C6 equatorial | 0.000
- 2: C1-P2-C4-C5 -61°; C5-C6-O7-H21 -177°; P2 on C4 equatorial; O7 on C6 equatorial | 0.001
- 3: C1-P2-C4-C5 173°; C5-C6-O7-H21 57°; P2 on C4 equatorial; O7 on C6 equatorial | 0.007
- 4: C1-P2-C4-C5 42°; C5-C6-O7-H21 58°; P2 on C4 equatorial; O7 on C6 equatorial | 0.015
- 5: C1-P2-C4-C5 172°; C5-C6-O7-H21 -179°; P2 on C4 equatorial; O7 on C6 equatorial | 0.016

### CP(C)[C@@H]1C[C@@H](OC(=O)c2c[nH]c(C(C)(C)C)c2)[C@@H]2CC[C@@H]21

- 1: C1-P2-C4-C5 -75°; C5-C6-O7-C8 -167°; C6-O7-C8-O9 1°; O7-C8-C10-C11 180°; N12-C13-C14-C15 61° | 0.000
- 2: C1-P2-C4-C5 -172°; C5-C6-O7-C8 -80°; C6-O7-C8-O9 0°; O7-C8-C10-C11 -179°; N12-C13-C14-C15 -60° | 0.003
- 3: C1-P2-C4-C5 -72°; C5-C6-O7-C8 -81°; C6-O7-C8-O9 -3°; O7-C8-C10-C11 179°; N12-C13-C14-C15 -180° | 0.003
- 4: C1-P2-C4-C5 -74°; C5-C6-O7-C8 -165°; C6-O7-C8-O9 1°; O7-C8-C10-C11 3°; N12-C13-C14-C15 62° | 0.006
- 5: C1-P2-C4-C5 -172°; C5-C6-O7-C8 -80°; C6-O7-C8-O9 -3°; O7-C8-C10-C11 -1°; N12-C13-C14-C15 175° | 0.007